Computed conformers (gas phase, atoms numbered as in the SMILES, hydrogens last, ±0.1 kcal/mol):

O=C(O)C[C@@H]1CC[C@H]1c1cccs1

{"conformer": "1", "shape": "O1-C2-O3-H14 3°; O1-C2-C4-C5 -109°; C2-C4-C5-C6 164°; C7-C8-C9-C10 -150°", "relative_energy_kcal_per_mol": 0.00}
{"conformer": "2", "shape": "O1-C2-O3-H14 0°; O1-C2-C4-C5 -3°; C2-C4-C5-C6 -70°; C7-C8-C9-C10 -130°", "relative_energy_kcal_per_mol": 0.19}
{"conformer": "3", "shape": "O1-C2-O3-H14 -1°; O1-C2-C4-C5 -12°; C2-C4-C5-C6 -73°; C7-C8-C9-C10 98°", "relative_energy_kcal_per_mol": 0.74}
{"conformer": "4", "shape": "O1-C2-O3-H14 0°; O1-C2-C4-C5 110°; C2-C4-C5-C6 -67°; C7-C8-C9-C10 -138°", "relative_energy_kcal_per_mol": 0.77}
{"conformer": "5", "shape": "O1-C2-O3-H14 0°; O1-C2-C4-C5 37°; C2-C4-C5-C6 -172°; C7-C8-C9-C10 104°", "relative_energy_kcal_per_mol": 0.85}

CO[C@@H]1c2scnc2CC[C@@H]1S(=O)(=O)c1ccccc1

{"conformer": "1", "shape": "C1-O2-C3-C4 -83°; C10-C11-S12-O13 -165°; C11-S12-C15-C16 -97°", "relative_energy_kcal_per_mol": 0.00}
{"conformer": "2", "shape": "C1-O2-C3-C4 -92°; C10-C11-S12-O13 -32°; C11-S12-C15-C16 -97°", "relative_energy_kcal_per_mol": 1.38}
{"conformer": "3", "shape": "C1-O2-C3-C4 -165°; C10-C11-S12-O13 36°; C11-S12-C15-C16 -79°", "relative_energy_kcal_per_mol": 1.53}
{"conformer": "4", "shape": "C1-O2-C3-C4 56°; C10-C11-S12-O13 70°; C11-S12-C15-C16 98°", "relative_energy_kcal_per_mol": 2.10}

C[Si](C)(C)[C@@H]1CC[C@@H](c2ccc(Cl)cc2)C1=O

{"conformer": "1", "shape": "C1-Si2-C5-C6 -51°; C7-C8-C9-C10 -176°", "relative_energy_kcal_per_mol": 0.00}
{"conformer": "2", "shape": "C1-Si2-C5-C6 -59°; C7-C8-C9-C10 6°", "relative_energy_kcal_per_mol": 0.37}
{"conformer": "3", "shape": "C1-Si2-C5-C6 -178°; C7-C8-C9-C10 105°", "relative_energy_kcal_per_mol": 1.13}

C[Si](C)(C)[C@@H]1CC[C@H](c2ccc(Cl)cc2)C1=O

{"conformer": "1", "shape": "C1-Si2-C5-C6 68°; C7-C8-C9-C10 1°", "relative_energy_kcal_per_mol": 0.00}
{"conformer": "2", "shape": "C1-Si2-C5-C6 -57°; C7-C8-C9-C10 -4°", "relative_energy_kcal_per_mol": 0.35}
{"conformer": "3", "shape": "C1-Si2-C5-C6 -57°; C7-C8-C9-C10 -62°", "relative_energy_kcal_per_mol": 0.90}

C=C/C=C(/C(=O)c1ccc(F)cc1)C(C)(C)C

{"conformer": "1", "shape": "C1-C2-C3-C4 -177°; C3-C4-C5-O6 120°; C4-C5-C7-C8 -18°; C3-C4-C14-C15 53°", "relative_energy_kcal_per_mol": 0.00}
{"conformer": "2", "shape": "C1-C2-C3-C4 -180°; C3-C4-C5-O6 127°; C4-C5-C7-C8 161°; C3-C4-C14-C15 30°", "relative_energy_kcal_per_mol": 0.52}
{"conformer": "3", "shape": "C1-C2-C3-C4 60°; C3-C4-C5-O6 123°; C4-C5-C7-C8 164°; C3-C4-C14-C15 147°", "relative_energy_kcal_per_mol": 4.30}

O=C(O)CNc1cccc(S)c1

{"conformer": "1", "shape": "O1-C2-O3-H13 -1°; O1-C2-C4-N5 -11°; C2-C4-N5-C6 161°; C4-N5-C6-C7 -163°; C9-C10-S11-H20 -2°", "relative_energy_kcal_per_mol": 0.00}
{"conformer": "2", "shape": "O1-C2-O3-H13 -1°; O1-C2-C4-N5 -11°; C2-C4-N5-C6 159°; C4-N5-C6-C7 20°; C9-C10-S11-H20 175°", "relative_energy_kcal_per_mol": 0.20}
{"conformer": "3", "shape": "O1-C2-O3-H13 1°; O1-C2-C4-N5 11°; C2-C4-N5-C6 -160°; C4-N5-C6-C7 162°; C9-C10-S11-H20 -180°", "relative_energy_kcal_per_mol": 0.20}
{"conformer": "4", "shape": "O1-C2-O3-H13 1°; O1-C2-C4-N5 21°; C2-C4-N5-C6 65°; C4-N5-C6-C7 -164°; C9-C10-S11-H20 2°", "relative_energy_kcal_per_mol": 1.09}